Conformers, calculated (gas phase, atoms numbered as in the SMILES, hydrogens last, machine-learned potential, ±0.004 eV)

CNc1cc(/C=N\O)c(F)cc1C[Si](C)(C)C:

{"conformer": "1", "shape": "C1-N2-C3-C4 -15°; C4-C5-C6-N7 2°; C6-N7-O8-H24 180°; C11-C12-C13-Si14 89°; C12-C13-Si14-C15 61°", "energy_above_the_lowest_ev": 0.000}
{"conformer": "2", "shape": "C1-N2-C3-C4 13°; C4-C5-C6-N7 2°; C6-N7-O8-H24 179°; C11-C12-C13-Si14 87°; C12-C13-Si14-C15 174°", "energy_above_the_lowest_ev": 0.025}
{"conformer": "3", "shape": "C1-N2-C3-C4 13°; C4-C5-C6-N7 -2°; C6-N7-O8-H24 -180°; C11-C12-C13-Si14 87°; C12-C13-Si14-C15 -63°", "energy_above_the_lowest_ev": 0.026}
{"conformer": "4", "shape": "C1-N2-C3-C4 14°; C4-C5-C6-N7 8°; C6-N7-O8-H24 179°; C11-C12-C13-Si14 88°; C12-C13-Si14-C15 -64°", "energy_above_the_lowest_ev": 0.026}

C=C[C@@H](OC/C=C/CO)c1ccc(F)cc1:

{"conformer": "1", "shape": "C1-C2-C3-O4 125°; C2-C3-O4-C5 -151°; C3-O4-C5-C6 -68°; O4-C5-C6-C7 118°; C6-C7-C8-O9 113°", "energy_above_the_lowest_ev": 0.000}
{"conformer": "2", "shape": "C1-C2-C3-O4 -132°; C2-C3-O4-C5 -165°; C3-O4-C5-C6 -176°; O4-C5-C6-C7 5°; C6-C7-C8-O9 122°", "energy_above_the_lowest_ev": 0.024}
{"conformer": "3", "shape": "C1-C2-C3-O4 124°; C2-C3-O4-C5 -162°; C3-O4-C5-C6 81°; O4-C5-C6-C7 7°; C6-C7-C8-O9 -6°", "energy_above_the_lowest_ev": 0.049}
{"conformer": "4", "shape": "C1-C2-C3-O4 125°; C2-C3-O4-C5 -168°; C3-O4-C5-C6 -175°; O4-C5-C6-C7 0°; C6-C7-C8-O9 -6°", "energy_above_the_lowest_ev": 0.049}
{"conformer": "5", "shape": "C1-C2-C3-O4 125°; C2-C3-O4-C5 -168°; C3-O4-C5-C6 -179°; O4-C5-C6-C7 124°; C6-C7-C8-O9 -121°", "energy_above_the_lowest_ev": 0.050}

CC(C)CN(C=O)Cc1ccc(F)cc1:

{"conformer": "1", "shape": "C1-C2-C4-N5 -178°; C2-C4-N5-C6 -105°; C4-N5-C6-O7 177°; C4-N5-C8-C9 -86°; N5-C8-C9-C10 116°", "energy_above_the_lowest_ev": 0.000}
{"conformer": "2", "shape": "C1-C2-C4-N5 176°; C2-C4-N5-C6 100°; C4-N5-C6-O7 -176°; C4-N5-C8-C9 82°; N5-C8-C9-C10 -120°", "energy_above_the_lowest_ev": 0.002}
{"conformer": "3", "shape": "C1-C2-C4-N5 -62°; C2-C4-N5-C6 111°; C4-N5-C6-O7 175°; C4-N5-C8-C9 -74°; N5-C8-C9-C10 -70°", "energy_above_the_lowest_ev": 0.009}
{"conformer": "4", "shape": "C1-C2-C4-N5 60°; C2-C4-N5-C6 -108°; C4-N5-C6-O7 1°; C4-N5-C8-C9 61°; N5-C8-C9-C10 51°", "energy_above_the_lowest_ev": 0.036}
{"conformer": "5", "shape": "C1-C2-C4-N5 -59°; C2-C4-N5-C6 100°; C4-N5-C6-O7 -4°; C4-N5-C8-C9 72°; N5-C8-C9-C10 60°", "energy_above_the_lowest_ev": 0.051}

CC[C@@]1(C)CCC[C@H](Cl)CO1:

{"conformer": "1", "shape": "C1-C2-C3-C4 62°", "energy_above_the_lowest_ev": 0.000}
{"conformer": "2", "shape": "C1-C2-C3-C4 -54°", "energy_above_the_lowest_ev": 0.006}
{"conformer": "3", "shape": "C1-C2-C3-C4 56°", "energy_above_the_lowest_ev": 0.056}
{"conformer": "4", "shape": "C1-C2-C3-C4 -66°", "energy_above_the_lowest_ev": 0.081}
{"conformer": "5", "shape": "C1-C2-C3-C4 169°", "energy_above_the_lowest_ev": 0.135}